Geometry of CC[C@]12CCC[C@H]1[C@@H](C(N)=O)COC[C@@H]2B(O)O, C12H22BNO4, calculated (gas phase, Å, at the energy minimum):

Rotational constants (GHz): 0.539, 0.377, 0.315

40
CC[C@]12CCC[C@H]1[C@@H](C(N)=O)COC[C@@H]2B(O)O C12H22BNO4
C -0.737 1.317 -1.459
C -0.761 -1.271 1.026
H -1.911 2.421 2.092
H -0.054 -1.923 2.941
O 0.323 2.996 2.318
C 1.467 0.135 -1.684
H -1.673 1.303 -0.900
H 1.537 1.987 0.104
C 1.726 0.371 1.454
H -1.076 3.242 -2.375
H 1.118 -2.163 1.655
O -1.490 1.849 1.444
C -1.588 -2.544 0.981
H 0.361 -1.129 -3.050
H 2.308 -0.373 0.900
H 1.594 0.916 -2.434
B -0.138 2.037 1.456
N -2.901 -2.367 0.669
C -0.344 2.766 -1.725
H -1.393 -0.461 1.392
H -0.934 0.821 -2.414
H 2.412 0.059 -1.142
H 2.436 1.005 1.987
H 1.397 -2.256 -0.416
H -3.304 -1.452 0.610
H -0.302 3.353 -0.807
C -0.339 -0.939 -0.420
H -1.269 -0.948 -0.998
C 0.362 -1.475 2.042
H 1.992 -1.715 -2.739
C 0.307 0.466 -0.707
H -3.496 -3.174 0.636
C 0.860 1.227 0.519
O 0.967 -0.268 2.463
C 1.132 -1.228 -2.282
H 0.628 2.843 -2.213
H 1.274 3.097 2.315
O -1.113 -3.649 1.171
C 0.576 -1.978 -1.080
H 0.044 -2.894 -1.333